Geometry (calculated, gas phase, Å, at the energy minimum)

24
C11H9N3O
H 5.084 1.179 -0.473
H -0.723 -2.700 1.990
C 0.417 -0.565 0.499
C -3.136 -1.279 0.456
H -0.410 1.956 -1.633
N -1.312 -2.115 1.429
C -0.879 -1.053 0.666
O 3.219 -0.102 0.683
N 1.800 1.127 -0.614
H 4.011 2.013 -1.617
C 4.143 1.707 -0.581
H 1.272 -0.999 0.988
C 3.030 0.806 -0.103
H 1.774 1.898 -1.256
C -1.835 0.604 -0.807
C -2.005 -0.500 0.036
H -3.203 -3.027 1.820
N -5.581 -0.900 -0.264
C -4.487 -1.084 0.072
C 0.557 0.528 -0.342
C -2.666 -2.252 1.304
H -2.681 1.055 -1.307
H 4.172 2.601 0.041
C -0.564 1.102 -0.986
SMILES: CC(=O)Nc1ccc2c(C#N)c[nH]c2c1

25
C11H10N2O2
H 4.174 3.177 -1.412
O -4.403 -1.907 0.395
C -0.903 0.697 -1.072
C 0.791 -0.103 0.488
H -1.152 1.352 -1.898
C -1.522 -0.967 0.521
H -1.473 -3.180 2.992
C -1.329 -2.437 2.226
C -2.230 -1.938 1.313
H 2.641 3.542 -2.235
H 1.798 -0.087 0.869
H 0.707 -2.020 2.583
C -0.205 -0.929 1.006
C 2.647 1.774 -0.966
H 3.657 2.206 -2.790
C -3.615 -2.350 1.207
H 0.916 2.144 -1.947
C 3.312 2.748 -1.910
C -1.872 -0.129 -0.544
N -0.119 -1.836 2.044
C 0.418 0.714 -0.569
H -3.932 -3.121 1.933
N 1.310 1.600 -1.199
O 3.266 1.186 -0.100
H -2.878 -0.135 -0.936
SMILES: CC(=O)Nc1ccc2c(C=O)c[nH]c2c1

28
C11H13N3O
N -0.484 4.273 0.274
H 0.868 0.217 -3.173
C -0.804 -4.989 1.289
C 0.670 2.505 -0.932
H -0.433 5.234 0.586
H -0.110 1.853 1.838
H -1.321 -5.730 0.689
H -0.767 -2.629 2.036
O -0.209 -3.929 -0.766
C -0.029 1.048 1.123
H 1.559 3.944 0.356
N -0.518 -2.599 1.064
C 0.911 2.114 -2.219
C -0.488 -3.799 0.412
C 0.327 1.313 -0.206
C 0.765 3.892 -0.393
H 0.173 -1.901 -1.465
H 1.197 2.707 -3.072
H -0.571 -0.476 2.515
H 0.132 -5.424 1.637
N 0.746 0.750 -2.334
H 1.052 4.563 -1.211
C 0.121 -1.087 -0.761
H -1.411 -4.730 2.155
C -0.220 -1.316 0.562
H -1.251 4.214 -0.383
C -0.294 -0.254 1.492
C 0.389 0.237 -1.113
SMILES: CC(=O)Nc1ccc2c(CN)c[nH]c2c1